Conformers, computed (gas phase, atoms numbered as in the SMILES, hydrogens last, ±0.4 kJ/mol):

C[S@@](=O)[C@H]1CC[C@H](C2CC2)C1=O

conformer: shape | energy above the lowest (kJ/mol)
1: C1-S2-C4-C5 -180°; C6-C7-C8-C9 84° | 0.0
2: C1-S2-C4-C5 -179°; C6-C7-C8-C9 -24° | 3.7
3: C1-S2-C4-C5 -179°; C6-C7-C8-C9 -160° | 4.6
4: C1-S2-C4-C5 178°; C6-C7-C8-C9 -161° | 5.1
5: C1-S2-C4-C5 -73°; C6-C7-C8-C9 157° | 10.6

C[C@@]12CC[C@@H](OC3CCCCC3)C[C@H]1[C@H](C(F)(F)F)OCN2

1: C4-C5-O6-C7 -65°; C5-O6-C7-C8 -61°; C14-C15-C16-F17 63° | 0.0
2: C4-C5-O6-C7 -72°; C5-O6-C7-C8 -127°; C14-C15-C16-F17 -59° | 2.1
3: C4-C5-O6-C7 -147°; C5-O6-C7-C8 -93°; C14-C15-C16-F17 -58° | 4.9
4: C4-C5-O6-C7 -151°; C5-O6-C7-C8 82°; C14-C15-C16-F17 -46° | 7.6
5: C4-C5-O6-C7 61°; C5-O6-C7-C8 -112°; C14-C15-C16-F17 -177° | 9.4